# Conformers, computed (isolated molecules, atoms numbered as in the SMILES, hydrogens last, from a machine-learned potential, ±0.4 kJ/mol)

## O=C1O[C@H](c2ccccc2)C[C@@H]1Br

conformer: shape | ΔE (kJ/mol)
1: O3-C4-C5-C6 179° | 0.0
2: O3-C4-C5-C6 161° | 0.1

## CC(=O)CCCC(C)=O

1: C1-C2-C4-C5 -88°; C2-C4-C5-C6 -54°; C4-C5-C6-C7 82°; C5-C6-C7-C8 -156° | 0.0
2: C1-C2-C4-C5 176°; C2-C4-C5-C6 -67°; C4-C5-C6-C7 -68°; C5-C6-C7-C8 176° | 0.6
3: C1-C2-C4-C5 179°; C2-C4-C5-C6 -69°; C4-C5-C6-C7 -178°; C5-C6-C7-C8 -172° | 4.1
4: C1-C2-C4-C5 -92°; C2-C4-C5-C6 -59°; C4-C5-C6-C7 -63°; C5-C6-C7-C8 156° | 4.2